Calculated forces (±0.9 kJ/mol/Å), one bond to hydrogen stretched or pressed. Atoms in the order of the SMILES, hydrogens last

molecule,bond,relaxed length (Å),length (Å),"force on H, away from its neighbour (kJ/mol/Å)",energy above the relaxed shape (kJ/mol)
CC(C)CCCO,C5–H17,1.091,1.309,-375.6,50.3